**Tautomers, computed (gas phase, 298.15 K, from a machine-learned potential, ±0.5 kcal/mol)**

| tautomer A | tautomer B | ΔH (A to B) (kcal/mol) | ΔG (A to B) (kcal/mol) |
| --- | --- | --- | --- |
| CSCOC(O)=NCC1CC1 | CSCOC(=O)NCC1CC1 | -19.5 | -20.1 |